Calculated enthalpies of isomers (gas phase, 298.15 K, from a machine-learned potential, ±0.2 kcal/mol):

C5H10BrNO

isomer: enthalpy above the lowest of these (kcal/mol)
CN(C)/C=C/[C@H](O)Br: 0.0
CN(C)/C=C\[C@H](O)Br: 1.3

C14H16N4

c1ccc2nc(/N=N/C3CCCCC3)ncc2c1: 0.0
c1ccc2nc(/N=N\C3CCCCC3)ncc2c1: 6.1